**Calculated enthalpies of isomers of C12H10BNO4 (gas phase, 298.15 K, ±3 kJ/mol)**

| isomer | relative enthalpy (kJ/mol) |
| --- | --- |
| O=C(Oc1ccnc(B(O)O)c1)c1ccccc1 | 0 |
| O=[N+]([O-])c1ccc(-c2ccc(B(O)O)cc2)cc1 | 254 |
| O=[N+]([O-])c1ccc(-c2cccc(B(O)O)c2)cc1 | 254 |